## Reaction thermochemistry (calculated, isolated molecules, 298.15 K, ±3 kJ/mol)

reaction,type,ΔH (kJ/mol)
CC#CC1C=CCOO1 + Cl → CC#CC1CC(Cl)COO1,addition of hydrogen chloride to the C=C bond,-72.6
O=C(C=CBr)CC(F)(F)F + Cl → O=C(CC(Cl)Br)CC(F)(F)F,addition of hydrogen chloride to the C=C bond,-51.1
FC(F)(F)c1ccc(C2=CCC2)cc1 + Cl → FC(F)(F)c1ccc(C2CCC2Cl)cc1,addition of hydrogen chloride to the C=C bond,-65.7